**Bond dissociation enthalpy by substituent, computed (gas phase, 298.15 K, ±2 kJ/mol)**

| substituent | molecule | product | bond dissociation enthalpy (kJ/mol) |
| --- | --- | --- | --- |
| ethyl | CCCOC(=O)Cc1ccccc1 | CCCO[C]=O + [CH2]c1ccccc1 | 339 |
| cyano | N#CCOC(=O)Cc1ccccc1 | N#CCO[C]=O + [CH2]c1ccccc1 | 347 |
| methyl | CCOC(=O)Cc1ccccc1 | CCO[C]=O + [CH2]c1ccccc1 | 336 |
| benzyl | O=C(Cc1ccccc1)OCCc1ccccc1 | O=[C]OCCc1ccccc1 + [CH2]c1ccccc1 | 346 |
| methylsulfonyl | CS(=O)(=O)COC(=O)Cc1ccccc1 | CS(=O)(=O)CO[C]=O + [CH2]c1ccccc1 | 353 |
| nitro | O=C(Cc1ccccc1)OC[N+](=O)[O-] | O=[C]OC[N+](=O)[O-] + [CH2]c1ccccc1 | 353 |
| methoxy | COCOC(=O)Cc1ccccc1 | COCO[C]=O + [CH2]c1ccccc1 | 335 |
| cyclopropyl | O=C(Cc1ccccc1)OCC1CC1 | O=[C]OCC1CC1 + [CH2]c1ccccc1 | 335 |
| carbamoyl | NC(=O)COC(=O)Cc1ccccc1 | NC(=O)CO[C]=O + [CH2]c1ccccc1 | 347 |
| hydroxymethyl | O=C(Cc1ccccc1)OCCO | O=[C]OCCO + [CH2]c1ccccc1 | 342 |
| chloro | O=C(Cc1ccccc1)OCCl | O=[C]OCCl + [CH2]c1ccccc1 | 341 |
| acetyl | CC(=O)COC(=O)Cc1ccccc1 | CC(=O)CO[C]=O + [CH2]c1ccccc1 | 348 |
| allyl | C=CCCOC(=O)Cc1ccccc1 | C=CCCO[C]=O + [CH2]c1ccccc1 | 343 |
| phenyl | O=C(Cc1ccccc1)OCc1ccccc1 | O=[C]OCc1ccccc1 + [CH2]c1ccccc1 | 340 |
| H | COC(=O)Cc1ccccc1 | CO[C]=O + [CH2]c1ccccc1 | 338 |
| acetoxy | CC(=O)OCOC(=O)Cc1ccccc1 | CC(=O)OCO[C]=O + [CH2]c1ccccc1 | 345 |
| tert-butyl | CC(C)(C)COC(=O)Cc1ccccc1 | CC(C)(C)CO[C]=O + [CH2]c1ccccc1 | 340 |
| formyl | O=CCOC(=O)Cc1ccccc1 | O=[C]OCC=O + [CH2]c1ccccc1 | 345 |
| aminomethyl | NCCOC(=O)Cc1ccccc1 | NCCO[C]=O + [CH2]c1ccccc1 | 340 |
| methylthio | CSCOC(=O)Cc1ccccc1 | CSCO[C]=O + [CH2]c1ccccc1 | 342 |

| substituent | molecule | product | bond dissociation enthalpy (kJ/mol) |
| --- | --- | --- | --- |
| methylsulfonyl | COCNc1cccc(S(C)(=O)=O)c1 | CO[CH]Nc1cccc(S(C)(=O)=O)c1 + [H] | 392 |
| methylthio | COCNc1cccc(SC)c1 | CO[CH]Nc1cccc(SC)c1 + [H] | 392 |
| hydroxy | COCNc1cccc(O)c1 | CO[CH]Nc1cccc(O)c1 + [H] | 391 |
| mercapto | COCNc1cccc(S)c1 | CO[CH]Nc1cccc(S)c1 + [H] | 391 |
| carbamoyl | COCNc1cccc(C(N)=O)c1 | CO[CH]Nc1cccc(C(N)=O)c1 + [H] | 392 |
| nitro | COCNc1cccc([N+](=O)[O-])c1 | CO[CH]Nc1cccc([N+](=O)[O-])c1 + [H] | 392 |
| acetamido | COCNc1cccc(NC(C)=O)c1 | CO[CH]Nc1cccc(NC(C)=O)c1 + [H] | 395 |
| H | COCNc1ccccc1 | CO[CH]Nc1ccccc1 + [H] | 391 |
| methoxycarbonyl | COCNc1cccc(C(=O)OC)c1 | CO[CH]Nc1cccc(C(=O)OC)c1 + [H] | 391 |
| methoxy | COCNc1cccc(OC)c1 | CO[CH]Nc1cccc(OC)c1 + [H] | 391 |
| formyl | COCNc1cccc(C=O)c1 | CO[CH]Nc1cccc(C=O)c1 + [H] | 392 |
| trifluoromethyl | COCNc1cccc(C(F)(F)F)c1 | CO[CH]Nc1cccc(C(F)(F)F)c1 + [H] | 392 |
| chloro | COCNc1cccc(Cl)c1 | CO[CH]Nc1cccc(Cl)c1 + [H] | 391 |
| aminomethyl | COCNc1cccc(CN)c1 | CO[CH]Nc1cccc(CN)c1 + [H] | 391 |
| hydroxymethyl | COCNc1cccc(CO)c1 | CO[CH]Nc1cccc(CO)c1 + [H] | 391 |
| ethyl | CCc1cccc(NCOC)c1 | CCc1cccc(N[CH]OC)c1 + [H] | 391 |
| acetoxy | COCNc1cccc(OC(C)=O)c1 | CO[CH]Nc1cccc(OC(C)=O)c1 + [H] | 392 |
| tert-butyl | COCNc1cccc(C(C)(C)C)c1 | CO[CH]Nc1cccc(C(C)(C)C)c1 + [H] | 392 |
| benzyl | COCNc1cccc(Cc2ccccc2)c1 | CO[CH]Nc1cccc(Cc2ccccc2)c1 + [H] | 390 |
| fluoro | COCNc1cccc(F)c1 | CO[CH]Nc1cccc(F)c1 + [H] | 391 |

| substituent | molecule | product | bond dissociation enthalpy (kJ/mol) |
| --- | --- | --- | --- |
| nitro | NC(CCl)C[N+](=O)[O-] | N[C](CCl)C[N+](=O)[O-] + [H] | 366 |
| 2-oxopropyl | CC(=O)CCC(N)CCl | CC(=O)CC[C](N)CCl + [H] | 355 |
| vinyl | C=CCC(N)CCl | C=CC[C](N)CCl + [H] | 375 |
| cyclobutyl | NC(CCl)CC1CCC1 | N[C](CCl)CC1CCC1 + [H] | 372 |
| carbamoyl | NC(=O)CC(N)CCl | N[C](CCl)CC(N)=O + [H] | 370 |
| phenyl | NC(CCl)Cc1ccccc1 | N[C](CCl)Cc1ccccc1 + [H] | 372 |
| methyl | CCC(N)CCl | CC[C](N)CCl + [H] | 372 |
| ethyl | CCCC(N)CCl | CCC[C](N)CCl + [H] | 371 |
| hydroxymethyl | NC(CCl)CCO | N[C](CCl)CCO + [H] | 376 |
| isopropyl | CC(C)CC(N)CCl | CC(C)C[C](N)CCl + [H] | 371 |
| H | CC(N)CCl | C[C](N)CCl + [H] | 371 |
| aminomethyl | NCCC(N)CCl | NCC[C](N)CCl + [H] | 377 |
| methoxy | COCC(N)CCl | COC[C](N)CCl + [H] | 372 |